## Reaction thermochemistry, computed (gas phase, 298.15 K, ±0.03 eV)

| reaction | type | heat of reaction (eV) |
| --- | --- | --- |
| COC(=O)C=CC=NCF + [H][H] -> COC(=O)CCC=NCF | hydrogenation of the C=C bond | -1.174 |
| COC(=O)C=CC=NCF + C -> C=CC(=O)OC + CC=NCF | exchange of groups with methane | 0.294 |
| COC(=O)C=CC=NCF + O -> CO + O=C(O)C=CC=NCF | hydrolysis of the C(=O)-O bond | 0.228 |
| COC(=O)C=CC=NCF + [H][H] -> COC(=O)C=CCNCF | hydrogenation of the C=N bond | -0.922 |
| COC(=O)C=CC=NCF + BrBr -> COC(=O)C(Br)C(Br)C=NCF | addition of bromine to the C=C bond | -0.875 |
| COC(=O)C=CC=NCF + Cl -> COC(=O)CC(Cl)C=NCF | addition of hydrogen chloride to the C=C bond | -0.410 |
| COC(=O)C=CC=NCF + ClCl -> O=C(C=CC=NCF)OCCl + Cl | chlorination of a saturated carbon | -1.143 |
| COC(=O)C=CC=NCF + ClCl -> COC(=O)C=CC=NC(F)Cl + Cl | chlorination of a saturated carbon | -1.235 |
| CSc1nc(C)no1 + OO -> Cc1noc(S(C)=O)n1 + O | oxidation of the sulfur atom with hydrogen peroxide | -1.778 |
| CSc1nc(C)no1 + ClCl -> CSc1nc(CCl)no1 + Cl | chlorination of a saturated carbon | -1.060 |
| CSc1nc(C)no1 + ClCl -> Cc1noc(SCCl)n1 + Cl | chlorination of a saturated carbon | -1.095 |
| OCc1ccc(Cl)[nH]1 + ClCl -> OC(Cl)c1ccc(Cl)[nH]1 + Cl | chlorination of a saturated carbon | -1.407 |
| OCc1ccc(Cl)[nH]1 + O[N+](=O)[O-] -> O=[N+]([O-])c1cc(CO)[nH]c1Cl + O | nitration of the aromatic ring with nitric acid | -1.190 |
| OCc1ccc(Cl)[nH]1 + ClCl -> OCc1[nH]c(Cl)cc1Cl + Cl | chlorination of the aromatic ring | -1.175 |
| OCc1ccc(Cl)[nH]1 -> O=Cc1ccc(Cl)[nH]1 + [H][H] | loss of hydrogen from the alcohol | 0.489 |
| OCc1ccc(Cl)[nH]1 + C -> CO + Cc1ccc(Cl)[nH]1 | exchange of groups with methane | 0.241 |
| OCc1ccc(Cl)[nH]1 + O[N+](=O)[O-] -> O=[N+]([O-])c1cc(Cl)[nH]c1CO + O | nitration of the aromatic ring with nitric acid | -1.362 |
| OCc1ccc(Cl)[nH]1 + ClCl -> OCc1cc(Cl)c(Cl)[nH]1 + Cl | chlorination of the aromatic ring | -1.141 |
| CCC1CCC(OC)C1 + ClCl -> COC1CCC(C(C)Cl)C1 + Cl | chlorination of a saturated carbon | -1.424 |
| CCC1CCC(OC)C1 + ClCl -> CCC1CCC(Cl)(OC)C1 + Cl | chlorination of a saturated carbon | -1.548 |
| CCC1CCC(OC)C1 + C -> CC + COC1CCC(C)C1 | exchange of groups with methane | 0.108 |